**Bond strengths, computed (isolated molecules, 298.15 K, ±1.7 kJ/mol)**

OCC(O)O

bond,radicals formed,bond dissociation enthalpy (kJ/mol)
C-C,[CH2]O + O[CH]O,378.8
C-H,O[CH]C(O)O + [H],402.0
C-H,OC[C](O)O + [H],408.2
C-O,[OH] + [CH2]C(O)O,408.5
C-O,O[CH]CO + [OH],419.4
O-H,[O]C(O)CO + [H],447.4
O-H,[O]CC(O)O + [H],450.2

OCC(O)S

bond,radicals formed,bond dissociation enthalpy (kJ/mol)
C-S,O[CH]CO + [SH],303.2
C-C,[CH2]O + O[CH]S,348.0
S-H,OCC(O)[S] + [H],370.9
C-O,OC[CH]S + [OH],383.7
C-H,OC[C](O)S + [H],393.1
C-H,O[CH]C(O)S + [H],395.0
C-O,[OH] + [CH2]C(O)S,399.8
O-H,[O]C(S)CO + [H],434.8
O-H,[O]CC(O)S + [H],449.3

OCCC(F)F

bond,radicals formed,bond dissociation enthalpy (kJ/mol)
C-C,[CH2]O + [CH2]C(F)F,374.5
C-O,[OH] + [CH2]CC(F)F,395.9
C-H,O[CH]CC(F)F + [H],396.0
C-C,[CH2]CO + F[CH]F,404.0
C-H,OCC[C](F)F + [H],426.3
C-H,OC[CH]C(F)F + [H],430.4
O-H,[O]CCC(F)F + [H],442.4
C-F,OCC[CH]F + [F],509.9